Vibrations (computed, gas phase, harmonic):

**O/N=C/N1[C@@H]2CCO[C@@H]21, C5H8N2O2**

Vibrational wavenumbers, cm⁻¹: 85, 139, 169, 220, 312, 345, 382, 408, 453, 653, 686, 736, 833, 859, 889, 925, 950, 960, 980, 1000, 1048, 1079, 1129, 1159, 1203, 1236, 1252, 1258, 1290, 1317, 1329, 1398, 1427, 1445, 1490, 1523, 1683, 3070, 3079, 3125, 3143, 3153, 3212, 3221, 3853
Zero-point energy: 85.9 kcal/mol
Entropy at 298.15 K (vibrations below 60 cm^-1 counted as 60): 368.6 J/(mol K)
Rotational constants (GHz): 5.379, 0.890, 0.824

**c1cncc(Cc2cnccn2)c1, C10H9N3**

Vibrational wavenumbers, cm⁻¹: 22, 38, 67, 174, 242, 269, 362, 404, 412, 462, 472, 581, 626, 643, 669, 728, 779, 803, 830, 855, 885, 926, 947, 959, 979, 993, 1009, 1036, 1045, 1060, 1078, 1130, 1149, 1196, 1209, 1220, 1245, 1263, 1273, 1333, 1344, 1377, 1437, 1462, 1482, 1509, 1514, 1580, 1620, 1625, 1640, 3057, 3110, 3152, 3172, 3175, 3178, 3188, 3196, 3208
Zero-point energy: 109.2 kcal/mol
Entropy at 298.15 K (vibrations below 60 cm^-1 counted as 60): 418.7 J/(mol K)
Rotational constants (GHz): 1.998, 0.461, 0.430

**O=[N+]([O-])c1coc(Cl)n1, C3HClN2O3**

Vibrational wavenumbers, cm⁻¹: 66, 143, 168, 302, 342, 386, 526, 601, 603, 698, 761, 820, 833, 953, 1003, 1137, 1171, 1259, 1342, 1411, 1563, 1596, 1627, 3323
Zero-point energy: 32.4 kcal/mol
Entropy at 298.15 K (vibrations below 60 cm^-1 counted as 60): 360.6 J/(mol K)
Rotational constants (GHz): 4.395, 0.786, 0.666

**O=C(CCl)CCC(=O)C(F)F, C6H7ClF2O2**

Vibrational wavenumbers, cm⁻¹: 20, 28, 48, 57, 98, 139, 197, 209, 255, 333, 388, 421, 476, 554, 579, 636, 689, 728, 773, 814, 876, 962, 994, 1055, 1104, 1140, 1143, 1200, 1211, 1227, 1262, 1287, 1374, 1380, 1398, 1417, 1448, 1458, 1466, 1777, 1790, 3061, 3066, 3088, 3105, 3115, 3134, 3175
Zero-point energy: 80.3 kcal/mol
Entropy at 298.15 K (vibrations below 60 cm^-1 counted as 60): 460.5 J/(mol K)
Rotational constants (GHz): 2.399, 0.381, 0.366

**C=C/C=C(/COC)C(=O)Br, C7H9BrO2**

Vibrational wavenumbers, cm⁻¹: 15, 81, 108, 116, 119, 152, 218, 224, 239, 318, 353, 362, 378, 448, 536, 629, 704, 706, 904, 938, 959, 996, 1031, 1031, 1054, 1146, 1181, 1189, 1224, 1250, 1278, 1322, 1347, 1430, 1454, 1483, 1501, 1504, 1521, 1624, 1670, 1815, 2989, 3004, 3022, 3064, 3148, 3149, 3177, 3227, 3250
Zero-point energy: 92.3 kcal/mol
Entropy at 298.15 K (vibrations below 60 cm^-1 counted as 60): 451.1 J/(mol K)
Rotational constants (GHz): 0.986, 0.623, 0.386

**C=C/C=C(\COC)C(=O)Br, C7H9BrO2**

Vibrational wavenumbers, cm⁻¹: 31, 44, 84, 118, 128, 175, 208, 224, 273, 304, 364, 397, 415, 461, 550, 664, 689, 725, 879, 945, 950, 965, 983, 1023, 1036, 1134, 1164, 1184, 1224, 1246, 1326, 1329, 1349, 1406, 1459, 1480, 1500, 1509, 1516, 1634, 1679, 1795, 3006, 3052, 3067, 3113, 3148, 3151, 3181, 3198, 3250
Zero-point energy: 92.5 kcal/mol
Entropy at 298.15 K (vibrations below 60 cm^-1 counted as 60): 450.9 J/(mol K)
Rotational constants (GHz): 1.135, 0.609, 0.431